Relaxed molecules: computed positions (Å); atoms in the order of the SMILES, hydrogens last

CC/C=C(\C)C#N

16
CC/C=C(\C)C#N
C -1.166 -1.944 0.537
C -0.063 -0.966 0.940
C 0.625 -0.407 -0.262
C 0.659 0.876 -0.654
C 0.030 2.055 0.034
C 1.367 1.187 -1.867
N 1.927 1.475 -2.840
H -1.629 -2.390 1.415
H -1.940 -1.437 -0.037
H -0.766 -2.748 -0.080
H -0.476 -0.174 1.561
H 0.677 -1.491 1.547
H 1.132 -1.129 -0.893
H -0.664 2.555 -0.639
H -0.508 1.757 0.928
H 0.794 2.780 0.311

Bonds of each atom but hydrogen, with their lengths:
C1: C2 1.528, H8 1.088, H9 1.089, H10 1.090
C2: C1 1.528, C3 1.494, H11 1.088, H12 1.092
C3: C2 1.494, C4 1.342, H13 1.085
C4: C3 1.342, C5 1.503, C6 1.439
C5: C4 1.503, H14 1.088, H15 1.085, H16 1.089
C6: C4 1.439, N7 1.159
N7: C6 1.159

C=C[C@H](O)C(=O)CCC(C)=O

23
C=C[C@H](O)C(=O)CCC(C)=O
C -0.098 3.876 0.882
C -0.569 2.635 0.815
C 0.202 1.427 1.279
O 1.381 1.780 1.937
C 0.516 0.511 0.104
O 1.664 0.180 -0.102
C -0.619 0.055 -0.777
C -0.337 -1.311 -1.370
C -0.227 -2.367 -0.289
C 0.188 -3.743 -0.731
O -0.457 -2.100 0.870
H 0.882 4.070 1.293
H -0.691 4.712 0.542
H -1.562 2.445 0.422
H -0.444 0.834 1.942
H 2.083 1.281 1.496
H -0.734 0.801 -1.567
H -1.544 0.046 -0.200
H 0.592 -1.303 -1.940
H -1.129 -1.611 -2.060
H -0.426 -4.080 -1.565
H 0.113 -4.439 0.098
H 1.220 -3.703 -1.083

Bonds of each atom but hydrogen, with their lengths:
C1: C2 1.329, H12 1.080, H13 1.080
C2: C1 1.329, C3 1.506, H14 1.085
C3: C2 1.506, O4 1.396, C5 1.523, H15 1.099
O4: C3 1.396, H16 0.968
C5: C3 1.523, O6 1.212, C7 1.507
O6: C5 1.212
C7: C5 1.507, C8 1.516, H17 1.093, H18 1.090
C8: C7 1.516, C9 1.515, H19 1.090, H20 1.092
C9: C8 1.515, C10 1.504, O11 1.211
C10: C9 1.504, H21 1.089, H22 1.085, H23 1.091
O11: C9 1.211

CC#C[C@H]1C=CCC[C@H]1c1ccc(C)cc1

34
CC#C[C@H]1C=CCC[C@H]1c1ccc(C)cc1
C 3.606 1.232 1.027
C 2.517 1.103 0.064
C 1.607 1.001 -0.722
C 0.513 0.847 -1.687
C 1.068 0.637 -3.077
C 1.021 -0.534 -3.714
C 0.449 -1.784 -3.112
C 0.233 -1.637 -1.610
C -0.448 -0.306 -1.312
C -0.975 -0.162 0.092
C -0.371 -0.781 1.186
C -0.873 -0.604 2.470
C -1.988 0.198 2.707
C -2.509 0.409 4.100
C -2.592 0.815 1.613
C -2.093 0.637 0.329
H 3.687 2.257 1.383
H 4.557 0.951 0.577
H 3.434 0.589 1.889
H -0.065 1.776 -1.681
H 1.529 1.495 -3.550
H 1.422 -0.599 -4.718
H 1.115 -2.624 -3.320
H -0.499 -2.020 -3.605
H 1.199 -1.670 -1.101
H -0.368 -2.463 -1.227
H -1.301 -0.211 -1.993
H 0.499 -1.406 1.039
H -0.391 -1.101 3.303
H -2.026 1.266 4.571
H -3.581 0.596 4.094
H -2.319 -0.462 4.727
H -3.467 1.434 1.766
H -2.586 1.119 -0.506

Bonds of each atom but hydrogen, with their lengths:
C1: C2 1.459, H17 1.088, H18 1.089, H19 1.089
C2: C1 1.459, C3 1.207
C3: C2 1.207, C4 1.467
C4: C3 1.467, C5 1.511, C9 1.547, H20 1.094
C5: C4 1.511, C6 1.334, H21 1.083
C6: C5 1.334, C7 1.501, H22 1.083
C7: C6 1.501, C8 1.525, H23 1.092, H24 1.094
C8: C7 1.525, C9 1.525, H25 1.092, H26 1.091
C9: C4 1.547, C8 1.525, C10 1.507, H27 1.096
C10: C9 1.507, C11 1.395, C16 1.394
C11: C10 1.395, C12 1.390, H28 1.081
C12: C11 1.390, C13 1.394, H29 1.083
C13: C12 1.394, C14 1.502, C15 1.394
C14: C13 1.502, H30 1.091, H31 1.088, H32 1.090
C15: C13 1.394, C16 1.389, H33 1.083
C16: C10 1.394, C15 1.389, H34 1.083

C=CC(C=C)O/C=C\CC

24
C=CC(C=C)O/C=C\CC
C 2.723 -1.017 1.027
C 2.026 -0.235 1.847
C 0.621 0.227 1.601
C 0.561 1.726 1.518
C -0.097 2.487 2.389
O 0.161 -0.362 0.390
C -1.179 -0.230 0.167
C -1.753 -0.681 -0.948
C -1.029 -1.332 -2.084
C -1.198 -0.561 -3.390
H 2.292 -1.387 0.109
H 3.736 -1.302 1.269
H 2.467 0.134 2.764
H -0.015 -0.107 2.429
H 1.104 2.166 0.689
H -0.104 3.564 2.304
H -0.644 2.049 3.215
H -1.744 0.256 0.953
H -2.823 -0.544 -1.030
H 0.029 -1.416 -1.835
H -1.404 -2.349 -2.218
H -2.252 -0.468 -3.652
H -0.690 -1.063 -4.212
H -0.790 0.444 -3.298

Bonds of each atom but hydrogen, with their lengths:
C1: C2 1.330, H11 1.080, H12 1.080
C2: C1 1.330, C3 1.499, H13 1.082
C3: C2 1.499, C4 1.502, O6 1.423, H14 1.096
C4: C3 1.502, C5 1.331, H15 1.084
C5: C4 1.331, H16 1.080, H17 1.083
O6: C3 1.423, C7 1.365
C7: O6 1.365, C8 1.333, H18 1.083
C8: C7 1.333, C9 1.496, H19 1.082
C9: C8 1.496, C10 1.526, H20 1.090, H21 1.092
C10: C9 1.526, H22 1.090, H23 1.089, H24 1.089

C#CCCN

12
C#CCCN
C 0.383 -0.289 -2.366
C 0.670 -0.104 -1.210
C 0.950 0.131 0.205
C -0.311 0.566 0.966
N -1.411 -0.383 0.943
H 0.150 -0.448 -3.389
H 1.722 0.897 0.299
H 1.348 -0.783 0.649
H -0.665 1.508 0.550
H -0.040 0.753 2.005
H -1.129 -1.259 1.363
H -1.665 -0.589 -0.015

Bonds of each atom but hydrogen, with their lengths:
C1: C2 1.205, H6 1.061
C2: C1 1.205, C3 1.461
C3: C2 1.461, C4 1.536, H7 1.092, H8 1.091
C4: C3 1.536, N5 1.453, H9 1.089, H10 1.090
N5: C4 1.453, H11 1.012, H12 1.012

C#C[C@H](C=O)/C=C/CN

18
C#C[C@H](C=O)/C=C/CN
C -2.328 -2.224 -0.644
C -1.615 -1.654 0.143
C -0.805 -0.926 1.115
C -1.711 -0.014 1.940
O -1.640 0.083 3.136
C 0.256 -0.047 0.495
C 0.386 0.182 -0.809
C 1.424 1.075 -1.415
N 2.365 1.588 -0.428
H -2.947 -2.741 -1.333
H -0.342 -1.623 1.816
H -2.424 0.582 1.345
H 0.910 0.452 1.200
H -0.283 -0.310 -1.505
H 0.919 1.928 -1.875
H 1.904 0.528 -2.237
H 2.960 0.842 -0.093
H 2.969 2.279 -0.849

Bonds of each atom but hydrogen, with their lengths:
C1: C2 1.205, H10 1.061
C2: C1 1.205, C3 1.460
C3: C2 1.460, C4 1.527, C6 1.511, H11 1.092
C4: C3 1.527, O5 1.202, H12 1.103
O5: C4 1.202
C6: C3 1.511, C7 1.330, H13 1.083
C7: C6 1.330, C8 1.497, H14 1.084
C8: C7 1.497, N9 1.457, H15 1.093, H16 1.098
N9: C8 1.457, H17 1.011, H18 1.010

CC#CC[C@](N)(O)[C@@H]1CO1

21
CC#CC[C@](N)(O)[C@@H]1CO1
C 1.198 -2.554 2.991
C 1.067 -1.424 2.076
C 0.975 -0.495 1.312
C 0.826 0.623 0.385
C -0.376 0.451 -0.555
N -1.572 0.320 0.218
O -0.192 -0.685 -1.385
C -0.497 1.692 -1.416
C -1.080 1.629 -2.752
O 0.347 1.700 -2.569
H 1.754 -3.364 2.524
H 1.722 -2.258 3.898
H 0.219 -2.936 3.275
H 1.723 0.726 -0.228
H 0.700 1.551 0.945
H -2.343 0.080 -0.391
H -1.460 -0.431 0.888
H 0.477 -0.449 -2.038
H -0.533 2.629 -0.873
H -1.434 0.678 -3.125
H -1.520 2.519 -3.179

Bonds of each atom but hydrogen, with their lengths:
C1: C2 1.460, H11 1.088, H12 1.089, H13 1.089
C2: C1 1.460, C3 1.206
C3: C2 1.206, C4 1.460
C4: C3 1.460, C5 1.536, H14 1.091, H15 1.091
C5: C4 1.536, N6 1.430, O7 1.419, C8 1.515
N6: C5 1.430, H16 1.011, H17 1.013
O7: C5 1.419, H18 0.964
C8: C5 1.515, C9 1.459, O10 1.429, H19 1.084
C9: C8 1.459, O10 1.440, H20 1.081, H21 1.081
O10: C8 1.429, C9 1.440

C=C[C@H]1CCC[C@H](OS(C)(=O)=O)C1

29
C=C[C@H]1CCC[C@H](OS(C)(=O)=O)C1
C 3.320 -1.566 -0.140
C 2.415 -1.260 0.788
C 0.991 -0.903 0.499
C 0.025 -1.844 1.225
C -1.429 -1.460 0.975
C -1.696 -0.012 1.374
C -0.735 0.942 0.694
O -1.086 0.882 -0.728
S -0.395 1.909 -1.705
C -1.665 1.997 -2.912
O -0.264 3.167 -1.043
O 0.755 1.306 -2.293
C 0.714 0.544 0.912
H 3.062 -1.570 -1.191
H 4.339 -1.811 0.124
H 2.706 -1.255 1.835
H 0.826 -0.987 -0.579
H 0.235 -1.800 2.300
H 0.209 -2.871 0.909
H -1.659 -1.588 -0.085
H -2.095 -2.122 1.528
H -2.720 0.278 1.141
H -1.559 0.106 2.452
H -0.904 1.970 1.014
H -1.840 0.999 -3.302
H -1.296 2.653 -3.696
H -2.559 2.407 -2.454
H 0.922 0.664 1.981
H 1.379 1.225 0.380

Bonds of each atom but hydrogen, with their lengths:
C1: C2 1.332, H14 1.082, H15 1.081
C2: C1 1.332, C3 1.496, H16 1.087
C3: C2 1.496, C4 1.532, C13 1.530, H17 1.094
C4: C3 1.532, C5 1.524, H18 1.096, H19 1.090
C5: C4 1.524, C6 1.526, H20 1.092, H21 1.090
C6: C5 1.526, C7 1.515, H22 1.089, H23 1.093
C7: C6 1.515, O8 1.466, C13 1.518, H24 1.090
O8: C7 1.466, S9 1.577
S9: O8 1.577, C10 1.754, O11 1.428, O12 1.425
C10: S9 1.754, H25 1.086, H26 1.087, H27 1.085
O11: S9 1.428
O12: S9 1.425
C13: C3 1.530, C7 1.518, H28 1.096, H29 1.090